**Geometry (computed, gas phase, Å, at the energy minimum)**

31
C14H15FS
C 0.63 -0.30 -1.14
C -2.75 1.02 2.10
H 2.48 -1.22 -2.76
H -0.08 2.97 -1.82
H -2.17 -1.17 0.49
H -2.90 0.82 1.05
C -0.03 0.81 -1.66
C -1.45 1.67 2.48
C 0.09 -1.68 -1.38
C 1.78 -0.10 -0.38
H -0.93 0.67 -2.25
H 0.56 -3.59 -2.35
H 0.06 -1.06 2.58
C 2.26 1.18 -0.14
C 1.57 2.26 -0.67
H -1.45 2.39 3.29
H -0.74 1.87 1.69
C -1.23 -1.40 0.98
H 2.61 -2.93 -3.46
C 0.94 -2.58 -2.24
H -1.89 0.02 3.87
H -3.63 1.29 2.65
C 0.43 2.10 -1.43
C 2.07 -2.22 -2.85
C -0.90 -0.80 2.13
H -0.89 -1.59 -1.86
H 3.15 1.36 0.46
F 2.03 3.50 -0.43
S -0.19 -2.58 0.20
C -1.70 0.22 2.82
H 2.29 -0.95 0.05

Structure: C=C[C@@H](S/C=C/C1CC1)c1ccc(F)cc1

33
C12H20S
C -2.42 1.03 2.96
C 0.45 -2.38 -3.74
H 1.22 -3.12 -3.55
H 2.11 1.90 1.01
C 0.53 -1.51 -5.01
H 1.52 -0.80 -2.68
C 0.16 -0.72 -0.46
C -0.34 -0.99 -1.67
H -2.52 1.95 2.39
H -2.89 0.23 2.40
C 2.31 1.07 1.68
H 0.68 1.68 4.37
S -0.81 -0.81 1.00
C 0.48 -1.07 -2.90
H -0.86 -0.20 3.79
H -0.93 1.96 5.03
C -0.94 0.75 3.24
H -0.04 -1.82 -5.88
H 1.54 -0.47 2.87
H -1.40 -1.18 -1.78
C 0.01 -0.33 -4.18
H -0.53 -2.85 -3.65
C 1.32 0.36 2.21
C -0.36 1.86 4.11
H 0.41 0.67 -4.37
H -1.08 -0.28 -4.20
H 1.21 -0.52 -0.32
H 3.35 0.85 1.89
H -2.96 1.15 3.90
C -0.13 0.60 1.95
H -0.41 2.82 3.58
H 1.57 -1.35 -5.31
H -0.25 1.51 1.34

Structure: C=C[C@@H](S/C=C/C1CCC1)C(C)C

33
C12H20S
H -4.62 0.63 -0.51
H -1.85 0.12 0.95
C 2.78 -0.50 0.17
H -4.53 2.39 -0.43
H 4.13 -1.86 -0.88
C -1.92 0.14 -0.14
H 3.69 0.36 2.06
H -4.09 1.42 0.97
H -0.31 -2.12 0.09
H -0.85 2.75 -0.44
C 4.91 -0.14 0.21
C 3.95 -0.79 -0.81
C -3.04 -2.07 0.15
C -1.86 2.68 -0.06
H 3.99 -1.37 1.76
H -2.87 -2.05 1.22
H -1.81 2.64 1.03
H -2.81 -1.11 -1.70
H 5.89 -0.58 0.34
H 2.37 0.49 -0.05
C 0.41 -1.32 -0.04
H 5.03 0.93 0.01
H 1.98 -2.46 0.71
S -0.21 0.13 -0.80
H -2.40 3.58 -0.34
C -2.64 -1.07 -0.63
C 1.70 -1.49 0.31
H -3.55 -2.94 -0.25
C -4.05 1.47 -0.12
C -2.60 1.45 -0.59
H 3.89 -0.37 -1.81
H -2.58 1.47 -1.68
C 3.84 -0.39 1.29

Structure: C=C[C@@H](S/C=C\C1CCC1)C(C)C

23
C8H11NO2S
H -3.42 1.52 -1.47
H 3.37 0.19 1.22
H 1.77 -1.54 -0.51
C 0.95 -1.27 1.35
H 1.33 -2.99 0.34
C -2.39 -0.17 -2.43
H 0.40 0.68 1.91
C 1.16 0.24 1.27
H -4.48 0.55 -2.62
C -3.57 0.61 -2.04
C -0.58 0.31 -0.83
O -3.22 -0.59 -1.35
C 2.73 1.35 2.85
H 3.73 1.57 3.20
C -1.02 0.26 -2.09
H 1.91 1.76 3.42
H -0.38 0.55 -2.92
O 0.37 -1.76 2.29
C 2.53 0.60 1.78
H -2.49 -0.79 -3.32
H -1.23 -0.00 -0.02
S 1.00 0.93 -0.40
N 1.53 -2.00 0.36

Structure: C=C[C@@H](S/C=C/[C@@H]1CO1)C(N)=O